**Enthalpies of isomers (computed, gas phase, 298.15 K)**

C7H11NO3 (±2 kJ/mol)

isomer,enthalpy above the lowest of these (kJ/mol)
O=[N+]([O-])[C@@H]1CC[C@@H]([C@@H]2CO2)C1,394.6
C=CO[C@@H](N)/C=C/OC(C)=O,153.9
COC(=O)[C@@H]1N[C@H]1CC(C)=O,118.7
C=CCOC(=N)COC(C)=O,109.0
C=CCOC(=O)CNC(C)=O,37.0
CC(=O)CCC(=N)CC(=O)O,0.0

C5H8F3NOS (±0.9 kJ/mol)

isomer,enthalpy above the lowest of these (kJ/mol)
C/N=C(/CSC)OC(F)(F)F,0.6
C/N=C(\CSC)OC(F)(F)F,0.0

C6H10O4 (±1.9 kJ/mol)

isomer,enthalpy above the lowest of these (kJ/mol)
CC(=O)O[C@@H](O)/C=C/CO,71.5
CC(=O)CCC(=O)OCO,0.0